**Calculated bonds broken and formed (isolated molecules, 298.15 K, bond dissociation enthalpies in kJ/mol, machine-learned potential, ±2 kJ/mol)**

CN(C)CC(C)(C)C#N + OO → CN(C)CO + CC(C)(O)C#N
Broken: C-C in CN(C)CC(C)(C)C#N 293, O-O in OO 210
Formed: C-O in CN(C)CO 377, C-O in CC(C)(O)C#N 355
ΔH = 503 - 732 = -229 kJ/mol